**Conformers, computed (isolated molecules, atoms numbered as in the SMILES, hydrogens last, ±0.1 kcal/mol)**

**O=[N+]([O-])c1ccc([C@@H]2C=C[C@@H]([C@H]3CO3)C=C2)cc1**

conformer: shape | energy above the lowest (kcal/mol)
1: O1-N2-C4-C5 180°; C6-C7-C8-C9 -120°; C10-C11-C12-C13 -144° | 0.00
2: O1-N2-C4-C5 180°; C6-C7-C8-C9 61°; C10-C11-C12-C13 96° | 0.44
3: O1-N2-C4-C5 0°; C6-C7-C8-C9 62°; C10-C11-C12-C13 -16° | 1.62

**O=[N+]([O-])c1ccc([C@@H]2C=C[C@H](CCl)C=C2)cc1**

1: O1-N2-C4-C5 -180°; C6-C7-C8-C9 62°; C10-C11-C12-Cl13 -64° | 0.00
2: O1-N2-C4-C5 -179°; C6-C7-C8-C9 -122°; C10-C11-C12-Cl13 63° | 0.48
3: O1-N2-C4-C5 0°; C6-C7-C8-C9 50°; C10-C11-C12-Cl13 172° | 0.55

**OB(O)[C@@H]1C=C[C@H](B(O)O)C=C1**

1: H13-O1-B2-O3 179°; O1-B2-O3-H14 0°; O1-B2-C4-C5 68°; C6-C7-B8-O9 -75°; C7-B8-O9-H19 177°; hydrogen bond O1-H···O9 1.88 Å | 0.00
2: H13-O1-B2-O3 0°; O1-B2-O3-H14 -178°; O1-B2-C4-C5 -84°; C6-C7-B8-O9 -30°; C7-B8-O9-H19 6° | 0.56
3: H13-O1-B2-O3 -178°; O1-B2-O3-H14 1°; O1-B2-C4-C5 48°; C6-C7-B8-O9 -35°; C7-B8-O9-H19 -175°; hydrogen bond O1-H···O9 1.93 Å | 2.64